Conformers (calculated, isolated molecules, atoms numbered as in the SMILES, hydrogens last, ±0.4 kJ/mol)

**COC(=O)CC(=O)[C@@H](N)O**

conformer,shape,energy above the lowest (kJ/mol)
1,C1-O2-C3-O4 0°; O2-C3-C5-C6 173°; C3-C5-C6-O7 96°; C5-C6-C8-N9 43°; C6-C8-N9-H17 -175°; hydrogen bond O10-H···O7 2.01 Å,0.0
2,C1-O2-C3-O4 0°; O2-C3-C5-C6 -154°; C3-C5-C6-O7 -140°; C5-C6-C8-N9 43°; C6-C8-N9-H17 74°; hydrogen bond O10-H···O7 2.00 Å,1.7
3,C1-O2-C3-O4 0°; O2-C3-C5-C6 171°; C3-C5-C6-O7 -108°; C5-C6-C8-N9 56°; C6-C8-N9-H17 -170°; hydrogen bond O10-H···O7 2.00 Å,2.4
4,C1-O2-C3-O4 0°; O2-C3-C5-C6 178°; C3-C5-C6-O7 -115°; C5-C6-C8-N9 52°; C6-C8-N9-H17 75°; hydrogen bond O10-H···O7 1.99 Å,2.4
5,C1-O2-C3-O4 -1°; O2-C3-C5-C6 -29°; C3-C5-C6-O7 104°; C5-C6-C8-N9 48°; C6-C8-N9-H17 72°; hydrogen bond O10-H···O7 2.01 Å,3.3

**FC(F)(F)[C@@H]1CCC[C@@H](c2ccccc2)O1**

conformer,shape,energy above the lowest (kJ/mol)
1,F1-C2-C5-C6 -60°; C8-C9-C10-C11 -18°; C2 on C5 equatorial; C10 on C9 axial,0.0
2,F1-C2-C5-C6 62°; C8-C9-C10-C11 140°,14.9
3,F1-C2-C5-C6 178°; C8-C9-C10-C11 91°,17.9
4,F1-C2-C5-C6 57°; C8-C9-C10-C11 -164°,25.0

**OCN(c1c[nH]c(Cc2[nH]cnc2/C=N/O)c1)c1occc1NO**

conformer,shape,energy above the lowest (kJ/mol)
1,H25-O1-C2-N3 -77°; O1-C2-N3-C4 -72°; C2-N3-C4-C5 -147°; N6-C7-C8-C9 -61°; C7-C8-C9-N10 -32°; hydrogen bond N10-H···O24 1.98 Å,0.0
2,H25-O1-C2-N3 -70°; O1-C2-N3-C4 -66°; C2-N3-C4-C5 17°; N6-C7-C8-C9 87°; C7-C8-C9-N10 26°,1.2
3,H25-O1-C2-N3 -66°; O1-C2-N3-C4 -70°; C2-N3-C4-C5 -163°; N6-C7-C8-C9 66°; C7-C8-C9-N10 89°; hydrogen bond N6-H···N15 2.12 Å,6.3
4,H25-O1-C2-N3 59°; O1-C2-N3-C4 65°; C2-N3-C4-C5 -6°; N6-C7-C8-C9 -76°; C7-C8-C9-N10 -32°,9.0
5,H25-O1-C2-N3 -46°; O1-C2-N3-C4 -62°; C2-N3-C4-C5 5°; N6-C7-C8-C9 -159°; C7-C8-C9-N10 46°; hydrogen bond O1-H···O24 2.12 Å,24.5

**OCN(c1c[nH]c(Cc2[nH]cnc2/C=N\O)c1)c1occc1NO**

conformer,shape,energy above the lowest (kJ/mol)
1,H25-O1-C2-N3 56°; O1-C2-N3-C4 68°; C2-N3-C4-C5 -2°; N6-C7-C8-C9 85°; C7-C8-C9-N10 30°,0.0
2,H25-O1-C2-N3 60°; O1-C2-N3-C4 68°; C2-N3-C4-C5 3°; N6-C7-C8-C9 -174°; C7-C8-C9-N10 100°; hydrogen bond O16-H···N12 1.80 Å; hydrogen bond O24-H···O16 1.99 Å,1.3
3,H25-O1-C2-N3 62°; O1-C2-N3-C4 74°; C2-N3-C4-C5 -177°; N6-C7-C8-C9 63°; C7-C8-C9-N10 65°; hydrogen bond N6-H···O16 2.22 Å,7.9
4,H25-O1-C2-N3 76°; O1-C2-N3-C4 76°; C2-N3-C4-C5 153°; N6-C7-C8-C9 -49°; C7-C8-C9-N10 151°; hydrogen bond O1-H···O24 1.99 Å; hydrogen bond O16-H···N12 1.79 Å,19.4

**CP(C)c1ccccc1NO**

conformer,shape,energy above the lowest (kJ/mol)
1,C1-P2-C4-C5 2°; C8-C9-N10-O11 -25°; C9-N10-O11-H23 123°,0.0
2,C1-P2-C4-C5 -2°; C8-C9-N10-O11 106°; C9-N10-O11-H23 96°,6.8
3,C1-P2-C4-C5 102°; C8-C9-N10-O11 25°; C9-N10-O11-H23 54°,8.5

**COc1cccc(OCCN)c1**

conformer,shape,energy above the lowest (kJ/mol)
1,C1-O2-C3-C4 0°; C6-C7-O8-C9 -177°; C7-O8-C9-C10 176°; O8-C9-C10-N11 -65°; C9-C10-N11-H23 180°,0.0
2,C1-O2-C3-C4 180°; C6-C7-O8-C9 -1°; C7-O8-C9-C10 179°; O8-C9-C10-N11 -66°; C9-C10-N11-H23 180°,0.2
3,C1-O2-C3-C4 0°; C6-C7-O8-C9 179°; C7-O8-C9-C10 -178°; O8-C9-C10-N11 62°; C9-C10-N11-H23 61°,0.4
4,C1-O2-C3-C4 -179°; C6-C7-O8-C9 0°; C7-O8-C9-C10 -179°; O8-C9-C10-N11 62°; C9-C10-N11-H23 60°,0.6
5,C1-O2-C3-C4 1°; C6-C7-O8-C9 -2°; C7-O8-C9-C10 180°; O8-C9-C10-N11 -66°; C9-C10-N11-H23 179°,1.7